**Calculated effects of one substituent (gas phase, 298.15 K, machine-learned potential, ±0.6 kcal/mol)**

Bond dissociation enthalpy:

substituent: molecule, product, bond dissociation enthalpy (kcal/mol)
- difluoromethyl: CC(=O)NC(CC(F)F)OC(C)=O, CC(=O)NC([O])CC(F)F + C[C]=O, 100.2
- H: CC(=O)NC(C)OC(C)=O, CC(=O)NC(C)[O] + C[C]=O, 99.2
- formyl: CC(=O)NC(CC=O)OC(C)=O, CC(=O)NC([O])CC=O + C[C]=O, 99.4
- acetyl: CC(=O)CC(NC(C)=O)OC(C)=O, CC(=O)CC([O])NC(C)=O + C[C]=O, 99.7
- trimethylsilyl: CC(=O)NC(C[Si](C)(C)C)OC(C)=O, CC(=O)NC([O])C[Si](C)(C)C + C[C]=O, 99.2
- isopropenyl: C=C(C)CC(NC(C)=O)OC(C)=O, C=C(C)CC([O])NC(C)=O + C[C]=O, 97.4

Loss of carbon dioxide:

substituent: molecule, product, reaction enthalpy (kcal/mol)
- H: NC(=O)C(N)C(=O)O, NCC(N)=O + O=C=O, -2.6
- phenoxy: NC(=O)C(NOc1ccccc1)C(=O)O, NC(=O)CNOc1ccccc1 + O=C=O, -4.2
- tert-butyl: CC(C)(C)NC(C(N)=O)C(=O)O, CC(C)(C)NCC(N)=O + O=C=O, -1.4
- 2-thienyl: NC(=O)C(Nc1cccs1)C(=O)O, NC(=O)CNc1cccs1 + O=C=O, -3.6
- cyclopropyl: NC(=O)C(NC1CC1)C(=O)O, NC(=O)CNC1CC1 + O=C=O, -2.6
- cyanomethyl: N#CCNC(C(N)=O)C(=O)O, N#CCNCC(N)=O + O=C=O, -4.2
- dimethylphosphino: CP(C)NC(C(N)=O)C(=O)O, CP(C)NCC(N)=O + O=C=O, -2.7

Proton affinity:

substituent: molecule, product, proton affinity (kcal/mol)
- nitro: O=[N+]([O-])CS(=O)(=O)NCCc1ccccc1, O=[N+]([O-])CS(=O)(=[OH+])NCCc1ccccc1, 192.9
- isopropyl: CC(C)CS(=O)(=O)NCCc1ccccc1, CC(C)CS(=O)(=[OH+])NCCc1ccccc1, 205.6
- ethyl: CCCS(=O)(=O)NCCc1ccccc1, CCCS(=O)(=[OH+])NCCc1ccccc1, 204.1
- methylthio: CSCS(=O)(=O)NCCc1ccccc1, CSCS(=O)(=[OH+])NCCc1ccccc1, 205.7
- H: CS(=O)(=O)NCCc1ccccc1, CS(=O)(=[OH+])NCCc1ccccc1, 203.3
- cyano: N#CCS(=O)(=O)NCCc1ccccc1, N#CCS(=O)(=[OH+])NCCc1ccccc1, 193.2
- hydroxymethyl: O=S(=O)(CCO)NCCc1ccccc1, O=S(=[OH+])(CCO)NCCc1ccccc1, 208.9
- carboxy: O=C(O)CS(=O)(=O)NCCc1ccccc1, O=C(O)CS(=O)(=[OH+])NCCc1ccccc1, 204.6
- acetyl: CC(=O)CS(=O)(=O)NCCc1ccccc1, CC(=O)CS(=O)(=[OH+])NCCc1ccccc1, 206.9
- methoxy: COCS(=O)(=O)NCCc1ccccc1, COCS(=O)(=[OH+])NCCc1ccccc1, 201.0
- trifluoromethyl: O=S(=O)(CC(F)(F)F)NCCc1ccccc1, O=S(=[OH+])(CC(F)(F)F)NCCc1ccccc1, 194.9
- methyl: CCS(=O)(=O)NCCc1ccccc1, CCS(=O)(=[OH+])NCCc1ccccc1, 204.8
- ethynyl: C#CCS(=O)(=O)NCCc1ccccc1, C#CCS(=O)(=[OH+])NCCc1ccccc1, 202.9
- methoxycarbonyl: COC(=O)CS(=O)(=O)NCCc1ccccc1, COC(=O)CS(=O)(=[OH+])NCCc1ccccc1, 204.4
- cyclopropyl: O=S(=O)(CC1CC1)NCCc1ccccc1, O=S(=[OH+])(CC1CC1)NCCc1ccccc1, 206.5
- tert-butyl: CC(C)(C)CS(=O)(=O)NCCc1ccccc1, CC(C)(C)CS(=O)(=[OH+])NCCc1ccccc1, 207.6
- bromo: O=S(=O)(CBr)NCCc1ccccc1, O=S(=[OH+])(CBr)NCCc1ccccc1, 197.3
- formyl: O=CCS(=O)(=O)NCCc1ccccc1, O=CCS(=O)(=[OH+])NCCc1ccccc1, 202.7
- fluoro: O=S(=O)(CF)NCCc1ccccc1, O=S(=[OH+])(CF)NCCc1ccccc1, 194.5
- methylsulfonyl: CS(=O)(=O)CS(=O)(=O)NCCc1ccccc1, CS(=O)(=O)CS(=O)(=[OH+])NCCc1ccccc1, 201.1